**Effects of one substituent (computed, isolated molecules, 298.15 K, ±0.5 kcal/mol)**

Bond dissociation enthalpy

{"substituent": "amino", "molecule": "Nc1ccc2cccc(CO)c2c1", "product": "Nc1ccc2c[c]cc(CO)c2c1 + [H]", "bond_dissociation_enthalpy_kcal_per_mol": 113.1}
{"substituent": "nitro", "molecule": "O=[N+]([O-])c1ccc2cccc(CO)c2c1", "product": "O=[N+]([O-])c1ccc2c[c]cc(CO)c2c1 + [H]", "bond_dissociation_enthalpy_kcal_per_mol": 113.0}
{"substituent": "carbamoyl", "molecule": "NC(=O)c1ccc2cccc(CO)c2c1", "product": "NC(=O)c1ccc2c[c]cc(CO)c2c1 + [H]", "bond_dissociation_enthalpy_kcal_per_mol": 112.9}
{"substituent": "methoxycarbonyl", "molecule": "COC(=O)c1ccc2cccc(CO)c2c1", "product": "COC(=O)c1ccc2c[c]cc(CO)c2c1 + [H]", "bond_dissociation_enthalpy_kcal_per_mol": 112.8}
{"substituent": "acetyl", "molecule": "CC(=O)c1ccc2cccc(CO)c2c1", "product": "CC(=O)c1ccc2c[c]cc(CO)c2c1 + [H]", "bond_dissociation_enthalpy_kcal_per_mol": 112.9}

Deprotonation enthalpy

{"substituent": "cyano", "molecule": "N#CC1CC(=O)N(O)C1", "product": "N#CC1[CH-]C(=O)N(O)C1", "deprotonation_enthalpy_kcal_per_mol": 349.8}
{"substituent": "acetoxy", "molecule": "CC(=O)OC1CC(=O)N(O)C1", "product": "CC(=O)OC1[CH-]C(=O)N(O)C1", "deprotonation_enthalpy_kcal_per_mol": 352.0}
{"substituent": "methylthio", "molecule": "CSC1CC(=O)N(O)C1", "product": "CSC1[CH-]C(=O)N(O)C1", "deprotonation_enthalpy_kcal_per_mol": 353.5}
{"substituent": "mercapto", "molecule": "O=C1CC(S)CN1O", "product": "O=C1[CH-]C(S)CN1O", "deprotonation_enthalpy_kcal_per_mol": 353.6}
{"substituent": "phenyl", "molecule": "O=C1CC(c2ccccc2)CN1O", "product": "O=C1[CH-]C(c2ccccc2)CN1O", "deprotonation_enthalpy_kcal_per_mol": 358.1}

{"substituent": "acetyl", "molecule": "COC(=O)N1CCC(C(C)=O)C1", "product": "COC(=O)N1CC[C-](C(C)=O)C1", "deprotonation_enthalpy_kcal_per_mol": 358.8}
{"substituent": "formyl", "molecule": "COC(=O)N1CCC(C=O)C1", "product": "COC(=O)N1CC[C-](C=O)C1", "deprotonation_enthalpy_kcal_per_mol": 355.6}
{"substituent": "carbamoyl", "molecule": "COC(=O)N1CCC(C(N)=O)C1", "product": "COC(=O)N1CC[C-](C(N)=O)C1", "deprotonation_enthalpy_kcal_per_mol": 365.9}
{"substituent": "methoxycarbonyl", "molecule": "COC(=O)C1CCN(C(=O)OC)C1", "product": "COC(=O)[C-]1CCN(C(=O)OC)C1", "deprotonation_enthalpy_kcal_per_mol": 362.8}
{"substituent": "nitro", "molecule": "COC(=O)N1CCC([N+](=O)[O-])C1", "product": "COC(=O)N1CC[C-]([N+](=O)[O-])C1", "deprotonation_enthalpy_kcal_per_mol": 347.3}